One bond to hydrogen stretched or pressed: calculated positions (bohr) and forces (hartree/bohr, ±0.00018); atoms in the order of the SMILES, hydrogens last

| molecule | bond | relaxed length (bohr) | length (bohr) | force on H, away from its neighbour (hartree/bohr) | energy above the relaxed shape (hartree) |
| --- | --- | --- | --- | --- | --- |
| C=C[C@H](C[C@H](C=C)C(=O)O)C(N)=O | C7–H23 | 2.041 | 1.795 | 0.1312 | 0.0142 |
| COC(=O)C[C@@H](Cl)[C@H]1CO1 | C5–H14 | 2.067 | 1.819 | 0.1216 | 0.0132 |
| C=CC(=N)COc1ccccc1 | C9–H20 | 2.042 | 1.796 | 0.1309 | 0.0142 |
| CN(C)C[C@@](N)(Cl)C#N | C1–H11 | 2.053 | 2.669 | -0.0903 | 0.0375 |
| C=C(C)/C=C\C(=C)C(C)(C)C | C9–H23 | 2.059 | 2.678 | -0.0866 | 0.0362 |
| CC#Cc1ccc(-c2ccc(OC)cc2)cc1 | C15–H29 | 2.043 | 2.453 | -0.0812 | 0.0203 |
| COCN1CCN=N1 | C3–H12 | 2.053 | 2.466 | -0.0776 | 0.0196 |

C=C[C@H](C[C@H](C=C)C(=O)O)C(N)=O

{"atoms": ["C", "C", "C", "C", "C", "C", "C", "C", "O", "O", "C", "N", "O", "H", "H", "H", "H", "H", "H", "H", "H", "H", "H", "H", "H", "H"],
 "positions": [[2.298, -2.563, 4.87], [1.136, -3.529, 2.854], [0.104, -2.069, 0.647], [0.812, 0.736, 0.683], [0.088, 2.119, -1.783], [1.669, 1.25, -3.966], [0.821, -0.309, -5.751], [0.465, 4.905, -1.305], [2.373, 6.076, -1.693], [-1.605, 5.97, -0.258], [-2.765, -2.329, 0.441], [-4.032, -2.303, 2.668], [-3.838, -2.44, -1.593], [2.635, -0.56, 5.079], [2.974, -3.78, 6.363], [0.865, -5.56, 2.757], [0.831, -2.902, -1.093], [2.851, 0.908, 0.951], [-0.108, 1.666, 2.281], [-1.908, 1.788, -2.172], [3.595, 1.945, -4.007], [-1.096, -1.022, -5.706], [1.889, -0.842, -7.092], [-1.17, 7.713, 0.059], [-3.109, -2.367, 4.321], [-5.923, -2.431, 2.63]],
 "forces": [[0.0002, 0.0, 0.0004], [-0.0002, -0.0008, -0.0003], [0.0002, 0.0003, 0.0002], [-0.0001, 0.0001, 0.0002], [-0.0003, 0.0002, 0.0003], [-0.0018, 0.0006, 0.0016], [-0.0766, 0.0372, 0.0947], [-0.0011, -0.001, 0.0004], [0.001, 0.0008, -0.0002], [0.0002, -0.0001, -0.0001], [-0.0004, -0.0002, -0.0008], [-0.0001, 0.0001, -0.0002], [0.0003, 0.0001, 0.0009], [0.0, 0.0002, 0.0], [-0.0001, 0.0001, -0.0001], [0.0, 0.0004, 0.0], [0.0, -0.0001, -0.0001], [-0.0001, 0.0, 0.0], [0.0001, -0.0002, -0.0003], [0.0005, 0.0, 0.0], [0.0, -0.0002, -0.0002], [-0.0001, 0.0011, 0.0016], [0.0781, -0.0389, -0.098], [-0.0001, 0.0002, 0.0], [0.0, 0.0, 0.0], [0.0, 0.0, 0.0]]}

COC(=O)C[C@@H](Cl)[C@H]1CO1

{"atoms": ["C", "O", "C", "O", "C", "C", "Cl", "C", "C", "O", "H", "H", "H", "H", "H", "H", "H", "H", "H"],
 "positions": [[-5.903, -3.489, 0.187], [-4.242, -1.366, -0.062], [-1.814, -1.879, 0.435], [-1.051, -3.935, 1.032], [-0.201, 0.459, 0.214], [2.489, -0.2, -0.481], [2.646, -1.121, -3.742], [4.363, 1.904, -0.105], [3.656, 4.568, -0.155], [4.121, 3.292, 2.192], [-7.774, -2.776, -0.241], [-5.365, -4.964, -1.136], [-5.826, -4.237, 2.097], [-0.189, 1.271, 1.842], [-1.044, 1.749, -1.144], [3.079, -1.857, 0.582], [6.287, 1.407, -0.597], [5.061, 5.959, -0.668], [1.706, 5.099, -0.468]],
 "forces": [[-0.0004, -0.0003, -0.0001], [0.0003, 0.0004, 0.0003], [-0.0005, -0.0003, -0.0027], [0.0004, -0.0009, 0.0007], [-0.0008, -0.051, -0.1028], [0.0001, -0.0013, -0.0028], [0.0005, -0.0001, 0.0001], [-0.0003, 0.0002, 0.0], [-0.0004, 0.0001, -0.0002], [-0.0004, -0.0003, 0.0002], [0.0001, 0.0, 0.0], [0.0, -0.0001, 0.0], [0.0, 0.0001, 0.0001], [0.0006, 0.0544, 0.1088], [0.0001, -0.001, -0.0016], [0.0001, 0.0, 0.0001], [0.0002, -0.0001, -0.0001], [0.0, 0.0, 0.0], [0.0004, 0.0001, -0.0001]]}

C=CC(=N)COc1ccccc1

{"atoms": ["C", "C", "C", "N", "C", "O", "C", "C", "C", "C", "C", "C", "H", "H", "H", "H", "H", "H", "H", "H", "H", "H", "H"],
 "positions": [[1.388, 6.346, -3.522], [-0.449, 5.887, -1.85], [-0.364, 3.913, 0.098], [-2.238, 3.707, 1.601], [1.973, 2.262, 0.228], [1.797, 0.353, 2.076], [0.591, -1.844, 1.426], [-0.85, -2.156, -0.75], [-1.991, -4.485, -1.21], [-1.72, -6.474, 0.474], [-0.287, -6.128, 2.657], [0.868, -3.828, 3.135], [3.119, 5.263, -3.57], [1.201, 7.843, -4.895], [-2.158, 7.009, -1.838], [-1.913, 2.275, 2.853], [3.584, 3.424, 0.772], [2.38, 1.444, -1.623], [-1.135, -0.621, -2.063], [-2.98, -4.692, -2.695], [-2.619, -8.268, 0.102], [-0.061, -7.661, 3.986], [1.996, -3.531, 4.81]],
 "forces": [[0.0001, -0.0002, 0.0], [0.0003, 0.0, 0.0002], [-0.0005, 0.0003, 0.0001], [0.0002, -0.0001, -0.0002], [0.0003, -0.0004, -0.0001], [0.0001, 0.0002, 0.0003], [0.0001, 0.001, -0.0006], [0.0012, -0.0002, 0.0019], [0.0695, 0.0144, 0.1046], [0.0017, 0.0012, 0.0023], [-0.0004, -0.0007, -0.0004], [-0.0001, -0.0007, 0.0003], [0.0, 0.0, -0.0001], [0.0, 0.0001, -0.0001], [-0.0003, 0.0001, 0.0001], [0.0, 0.0001, 0.0001], [0.0, 0.0, 0.0], [0.0, 0.0, -0.0001], [-0.0001, 0.0, -0.0001], [-0.072, -0.015, -0.1083], [-0.0001, -0.0001, -0.0001], [0.0001, 0.0, 0.0003], [0.0, 0.0002, -0.0001]]}

CN(C)C[C@@](N)(Cl)C#N

{"atoms": ["C", "N", "C", "C", "C", "N", "Cl", "C", "N", "H", "H", "H", "H", "H", "H", "H", "H", "H", "H"],
 "positions": [[-0.567, 0.638, 3.8], [-0.262, 1.18, 1.119], [-1.574, 3.5, 0.437], [-0.997, -0.926, -0.478], [1.329, -2.133, -1.725], [2.828, -0.236, -2.845], [3.039, -3.98, 0.706], [0.539, -4.006, -3.612], [-0.15, -5.446, -5.104], [-2.564, 0.4, 4.319], [0.765, -1.586, 4.433], [0.206, 2.198, 4.896], [-1.242, 3.93, -1.545], [-3.621, 3.377, 0.76], [-0.837, 5.05, 1.573], [-2.033, -2.38, 0.555], [-2.191, -0.267, -2.024], [3.194, 1.099, -1.522], [4.443, -0.924, -3.593]],
 "forces": [[0.0365, -0.06, 0.0149], [0.0029, -0.006, 0.0029], [-0.0003, 0.0011, 0.0023], [-0.001, -0.0008, 0.0], [-0.0001, 0.0008, 0.0004], [0.0004, -0.0003, -0.0001], [0.0011, -0.0011, -0.0014], [-0.0002, -0.0008, -0.0008], [0.0001, 0.0005, 0.0006], [0.0026, -0.0052, 0.0009], [-0.0453, 0.0754, -0.0203], [0.003, -0.0037, 0.0011], [0.0003, -0.0002, -0.0002], [-0.0002, 0.0, -0.0002], [-0.0001, 0.0, -0.0002], [0.0002, 0.0004, -0.0001], [0.0003, 0.0001, 0.0], [0.0001, -0.0002, 0.0], [-0.0003, 0.0003, 0.0002]]}

C=C(C)/C=C\C(=C)C(C)(C)C

{"atoms": ["C", "C", "C", "C", "C", "C", "C", "C", "C", "C", "C", "H", "H", "H", "H", "H", "H", "H", "H", "H", "H", "H", "H", "H", "H", "H", "H", "H", "H"],
 "positions": [[-0.108, -5.9, -4.895], [-0.339, -3.882, -3.372], [-2.122, -1.782, -4.058], [1.302, -3.762, -1.139], [1.329, -2.161, 0.835], [-0.491, -0.16, 1.532], [-2.917, -0.766, 1.914], [0.581, 2.478, 1.971], [1.862, 3.412, -0.452], [-1.468, 4.363, 2.719], [2.549, 2.38, 4.097], [1.198, -7.41, -4.46], [-1.227, -6.078, -6.594], [-1.197, 0.05, -3.896], [-3.761, -1.732, -2.817], [-2.77, -2.029, -5.993], [2.773, -5.189, -1.146], [2.888, -2.407, 2.146], [-3.544, -2.696, 1.668], [-4.311, 0.608, 2.488], [2.762, 5.236, -0.114], [3.304, 2.087, -1.09], [0.074, 3.718, -2.422], [-2.919, 4.513, 1.264], [-0.625, 6.226, 2.97], [-2.372, 3.832, 4.491], [3.236, 4.284, 4.492], [1.726, 1.615, 5.824], [4.176, 1.229, 3.582]],
 "forces": [[0.0001, -0.0001, 0.0003], [0.0002, 0.0002, 0.0], [0.0, -0.0001, 0.0007], [-0.0006, 0.0001, -0.0006], [0.0009, 0.0002, 0.0004], [-0.0002, -0.0005, 0.0001], [0.0002, -0.0002, 0.0001], [-0.0066, 0.0005, -0.0051], [-0.0465, 0.0072, -0.0483], [0.0002, 0.0002, 0.0004], [0.0022, 0.0015, -0.0015], [0.0, 0.0, 0.0], [-0.0001, 0.0, -0.0001], [-0.0002, -0.0006, 0.0], [0.0002, 0.0, -0.0003], [-0.0001, -0.0001, -0.0004], [0.0002, -0.0001, 0.0001], [-0.0004, -0.0001, -0.0002], [0.0001, 0.0004, -0.0001], [-0.0001, 0.0001, 0.0], [-0.004, 0.0014, -0.0042], [-0.0038, 0.0, -0.0048], [0.0583, -0.0092, 0.0634], [0.0003, -0.0003, -0.0001], [-0.0001, 0.0, -0.0001], [0.0001, 0.0, 0.0004], [-0.0001, -0.0002, 0.0003], [-0.0004, 0.0001, -0.0005], [0.0002, -0.0003, 0.0002]]}

CC#Cc1ccc(-c2ccc(OC)cc2)cc1

{"atoms": ["C", "C", "C", "C", "C", "C", "C", "C", "C", "C", "C", "O", "C", "C", "C", "C", "C", "H", "H", "H", "H", "H", "H", "H", "H", "H", "H", "H", "H", "H", "H"],
 "positions": [[-9.08, 8.811, -4.888], [-7.185, 7.081, -3.878], [-5.618, 5.645, -3.044], [-3.771, 3.933, -2.062], [-2.091, 4.695, -0.171], [-0.305, 3.025, 0.775], [-0.135, 0.55, -0.134], [1.774, -1.219, 0.873], [1.232, -3.771, 1.195], [3.022, -5.458, 2.135], [5.416, -4.58, 2.778], [7.305, -6.051, 3.706], [6.782, -8.654, 3.996], [5.992, -2.025, 2.473], [4.195, -0.377, 1.537], [-1.818, -0.2, -2.028], [-3.61, 1.459, -2.979], [-8.878, 9.004, -6.926], [-10.979, 8.121, -4.495], [-8.886, 10.676, -4.043], [-2.21, 6.598, 0.561], [0.943, 3.635, 2.273], [-0.636, -4.471, 0.744], [2.517, -7.419, 2.373], [8.506, -9.502, 4.712], [6.285, -9.521, 2.192], [5.253, -8.962, 5.346], [7.867, -1.38, 2.963], [4.786, 1.981, 1.212], [-1.694, -2.09, -2.794], [-4.891, 0.857, -4.451]],
 "forces": [[-0.0001, 0.0, 0.0001], [-0.0001, 0.0001, 0.0], [-0.0001, 0.0, 0.0], [-0.0001, -0.0004, -0.0005], [0.0005, -0.0004, 0.0002], [-0.0008, 0.0001, -0.0001], [-0.0003, 0.0005, 0.0], [0.0002, 0.0061, -0.001], [0.0011, -0.0012, 0.0004], [-0.0001, -0.0002, 0.0002], [-0.0013, -0.001, -0.0002], [0.0003, 0.0008, -0.0002], [-0.0001, -0.0004, 0.0003], [0.0027, 0.0047, -0.0001], [0.0178, 0.0688, -0.0095], [-0.0003, 0.0003, 0.0001], [-0.0001, 0.0001, 0.0002], [0.0, 0.0, 0.0001], [0.0002, 0.0001, 0.0], [0.0, -0.0001, 0.0], [0.0, 0.0, 0.0001], [0.0, 0.0, -0.0001], [0.0002, 0.0005, 0.0], [0.0, 0.0001, -0.0001], [-0.0003, 0.0002, -0.0002], [0.0001, 0.0, 0.0], [0.0, 0.0, 0.0], [-0.0002, -0.0003, 0.0], [-0.0194, -0.0781, 0.0106], [0.0001, -0.0002, -0.0002], [0.0002, 0.0, 0.0001]]}

COCN1CCN=N1

{"atoms": ["C", "O", "C", "N", "C", "C", "N", "N", "H", "H", "H", "H", "H", "H", "H", "H", "H"],
 "positions": [[1.47, 1.568, -3.833], [2.419, -0.576, -2.539], [2.888, -0.131, 0.035], [0.67, -0.053, 1.606], [-1.196, -2.085, 1.474], [-3.455, -0.721, 2.603], [-2.882, 1.991, 2.157], [-0.608, 2.232, 1.613], [1.337, 1.05, -5.814], [-0.39, 2.123, -3.143], [2.753, 3.172, -3.626], [4.292, -2.012, 0.79], [3.877, 1.659, 0.315], [-0.582, -3.705, 2.573], [-1.51, -2.654, -0.486], [-3.589, -0.978, 4.644], [-5.262, -1.192, 1.755]],
 "forces": [[0.0002, 0.0015, 0.0002], [0.0022, -0.0039, 0.0047], [0.0354, -0.0508, 0.0191], [0.0032, -0.0045, -0.0011], [0.0002, -0.0002, -0.0003], [-0.0003, 0.0001, 0.0001], [-0.0006, -0.0004, 0.0002], [0.0015, 0.0015, -0.0004], [0.0003, -0.0003, 0.0002], [-0.0003, 0.0, 0.0001], [-0.0002, 0.0001, 0.0], [-0.0441, 0.0593, -0.0237], [0.0021, -0.0026, 0.0007], [0.0002, 0.0, 0.0], [0.0, 0.0, 0.0], [0.0001, 0.0, 0.0001], [0.0001, 0.0001, 0.0]]}